**Conformers (computed, gas phase, atoms numbered as in the SMILES, hydrogens last, from a machine-learned potential, ±0.1 kcal/mol)**

CC(=O)C=C=CNC(C)=O:

| conformer | shape | relative energy (kcal/mol) |
| --- | --- | --- |
| 1 | C1-C2-C4-C5 1°; C5-C6-N7-C8 180°; C6-N7-C8-C9 -179° | 0.00 |
| 2 | C1-C2-C4-C5 2°; C5-C6-N7-C8 -178°; C6-N7-C8-C9 179° | 0.00 |
| 3 | C1-C2-C4-C5 -4°; C5-C6-N7-C8 -14°; C6-N7-C8-C9 179° | 1.74 |
| 4 | C1-C2-C4-C5 0°; C5-C6-N7-C8 178°; C6-N7-C8-C9 1° | 2.37 |
| 5 | C1-C2-C4-C5 3°; C5-C6-N7-C8 0°; C6-N7-C8-C9 0° | 3.59 |

CC(=O)C=C=COC(F)(F)F:

| conformer | shape | relative energy (kcal/mol) |
| --- | --- | --- |
| 1 | C1-C2-C4-C5 2°; C5-C6-O7-C8 2°; C6-O7-C8-F9 179° | 0.00 |
| 2 | C1-C2-C4-C5 -2°; C5-C6-O7-C8 153°; C6-O7-C8-F9 -60° | 0.35 |
| 3 | C1-C2-C4-C5 -173°; C5-C6-O7-C8 -167°; C6-O7-C8-F9 -180° | 2.90 |

CC(=O)C=C=Cc1ccco1:

| conformer | shape | relative energy (kcal/mol) |
| --- | --- | --- |
| 1 | C1-C2-C4-C5 -2°; C5-C6-C7-C8 179° | 0.00 |
| 2 | C1-C2-C4-C5 -1°; C5-C6-C7-C8 0° | 0.51 |

CC(=O)C=C=Cc1cccs1:

| conformer | shape | relative energy (kcal/mol) |
| --- | --- | --- |
| 1 | C1-C2-C4-C5 0°; C5-C6-C7-C8 180° | 0.00 |
| 2 | C1-C2-C4-C5 3°; C5-C6-C7-C8 180° | 0.01 |
| 3 | C1-C2-C4-C5 0°; C5-C6-C7-C8 -3° | 0.88 |
| 4 | C1-C2-C4-C5 -179°; C5-C6-C7-C8 -12° | 3.63 |